# Electron affinities of radicals, computed (isolated molecules, 298.15 K, machine-learned potential, ±2 kJ/mol)

radical: anion | electron affinity (kJ/mol)
- C#CCC=Cc1cccc(C[NH])c1: C#CCC=Cc1cccc(C[NH-])c1 | 107.5
- [C]#CCC=Cc1cccc(C2CC2)c1: [C-]#CCC=Cc1cccc(C2CC2)c1 | 304.8
- [C]#CCC=Cc1cccc(C=C)c1: [C-]#CCC=Cc1cccc(C=C)c1 | 306.8
- [C]#CCC=Cc1cccc(CN)c1: [C-]#CCC=Cc1cccc(CN)c1 | 315.8